Reaction energies (computed, gas phase, 298.15 K, machine-learned potential, ±2 kJ/mol)

reaction: type, heat of reaction (kJ/mol), Gibbs energy of reaction (kJ/mol)
FCN=CCC1CC1 + [H][H] = CCCCC=NCF: opening of the three-membered ring with hydrogen, -153, -120
FCN=CCC1CC1 + C = CC1CC1 + CC=NCF: exchange of groups with methane, 10, 2
FCN=CCC1CC1 + C = C=NCF + CCC1CC1: exchange of groups with methane, 33, 27
FCN=CCC1CC1 + ClCl = FCN=CCC1CC1Cl + Cl: chlorination of a saturated carbon, -116, -114